## Computed tautomeric equilibria (gas phase, 298.15 K, from a machine-learned potential, ±0.4 kcal/mol)

tautomer A      tautomer B        ΔH (A to B) (kcal/mol)  ΔG (A to B) (kcal/mol)
O=C1CCCC1C1CO1  OC1=C(C2CO2)CCC1  6.7                     6.6
O=C1CCCC1C1CO1  OC1=CCCC1C1CO1    8.9                     9.3